Conformers (calculated, isolated molecules, atoms numbered as in the SMILES, hydrogens last, from a machine-learned potential, ±0.004 eV)

C1C[C@@H]2CN[C@@H]3COCC[C@H]3C[C@H]2C1

conformer: shape, ΔE (eV)
1: N5 on C6 equatorial; C12 on C11 equatorial, 0.000
2: differs in other angles, 0.130
3: differs in other angles, 0.157
4: differs in other angles, 0.179
5: differs in other angles, 0.206

FC(F)[C@@]12CCC[C@H]1CC[C@@H]1COCS[C@@H]12

1: F1-C2-C4-C5 73°; C2 on C4 axial; C5 on C4 equatorial; C7 on C8 equatorial; C12 on C11 equatorial; S15 on C16 axial; C10 on C11 axial; C4 on C16 equatorial, 0.000
2: F1-C2-C4-C5 -166°; C2 on C4 axial; C5 on C4 equatorial; C7 on C8 equatorial; C12 on C11 equatorial; S15 on C16 axial; C10 on C11 axial; C4 on C16 equatorial, 0.086
3: F1-C2-C4-C5 68°, 0.205
4: F1-C2-C4-C5 -51°, 0.277

COC(=O)CO/C=C/[N+](=O)[O-]

1: C1-O2-C3-O4 1°; O2-C3-C5-O6 -173°; C3-C5-O6-C7 74°; C5-O6-C7-C8 1°; C7-C8-N9-O10 180°, 0.000
2: C1-O2-C3-O4 2°; O2-C3-C5-O6 25°; C3-C5-O6-C7 69°; C5-O6-C7-C8 0°; C7-C8-N9-O10 -180°, 0.006
3: C1-O2-C3-O4 0°; O2-C3-C5-O6 -180°; C3-C5-O6-C7 180°; C5-O6-C7-C8 0°; C7-C8-N9-O10 1°, 0.032
4: C1-O2-C3-O4 0°; O2-C3-C5-O6 -3°; C3-C5-O6-C7 179°; C5-O6-C7-C8 0°; C7-C8-N9-O10 -180°, 0.048

COC(=O)CO/C=C\[N+](=O)[O-]

1: C1-O2-C3-O4 -1°; O2-C3-C5-O6 164°; C3-C5-O6-C7 69°; C5-O6-C7-C8 -178°; C7-C8-N9-O10 -4°, 0.000
2: C1-O2-C3-O4 -3°; O2-C3-C5-O6 -180°; C3-C5-O6-C7 61°; C5-O6-C7-C8 4°; C7-C8-N9-O10 -160°, 0.045
3: C1-O2-C3-O4 -4°; O2-C3-C5-O6 11°; C3-C5-O6-C7 -69°; C5-O6-C7-C8 6°; C7-C8-N9-O10 145°, 0.101

O=CCNC(=O)NCC(F)(F)F

1: O1-C2-C3-N4 -3°; C2-C3-N4-C5 156°; C3-N4-C5-O6 10°; N4-C5-N7-C8 -169°; C5-N7-C8-C9 97°, 0.000
2: O1-C2-C3-N4 2°; C2-C3-N4-C5 -159°; C3-N4-C5-O6 -9°; N4-C5-N7-C8 -174°; C5-N7-C8-C9 101°, 0.007
3: O1-C2-C3-N4 7°; C2-C3-N4-C5 83°; C3-N4-C5-O6 15°; N4-C5-N7-C8 -170°; C5-N7-C8-C9 96°, 0.043
4: O1-C2-C3-N4 148°; C2-C3-N4-C5 79°; C3-N4-C5-O6 7°; N4-C5-N7-C8 -169°; C5-N7-C8-C9 97°, 0.114

COc1c(C(F)(F)F)ccc2ccc(N)cc12

1: C1-O2-C3-C4 -102°; C3-C4-C5-F6 59°; C13-C14-N15-H25 -161°, 0.000
2: C1-O2-C3-C4 102°; C3-C4-C5-F6 -179°; C13-C14-N15-H25 -161°, 0.009